Calculated isomers (gas phase, 298.15 K, machine-learned potential, ±0.9 kJ/mol)

C6H7NO3:

{"isomer": "CC#CCC(=O)O/N=C\\O", "enthalpy_above_the_lowest_of_these_kj_per_mol": 0.0}
{"isomer": "CC#CCC(=O)O/N=C/O", "enthalpy_above_the_lowest_of_these_kj_per_mol": 13.7}

C10H11NO2S:

{"isomer": "CSCC(=O)/N=C/Oc1ccccc1", "enthalpy_above_the_lowest_of_these_kj_per_mol": 0.0}
{"isomer": "CSCC(=O)/N=C\\Oc1ccccc1", "enthalpy_above_the_lowest_of_these_kj_per_mol": 3.4}